## Geometry, calculated (gas phase, Å, at the energy minimum)

46
C13H25BN2O5
H 1.932 -2.340 3.349
H 2.522 -2.493 -0.073
H 3.537 1.751 -0.038
H 0.526 0.579 3.942
H -2.225 -2.560 3.042
C -2.168 0.116 -1.640
B 1.321 -0.638 2.683
C -1.138 -0.623 1.083
H -1.432 0.289 1.593
H -2.698 -0.525 -0.931
H 1.655 -0.592 -0.864
O -2.108 -1.647 2.772
N -0.938 0.562 -0.997
C 0.022 1.101 -1.957
H -3.341 1.840 -1.144
C 1.406 1.257 0.129
C 1.134 -0.239 0.039
O 0.782 0.573 3.016
H 0.713 1.688 0.848
H 0.869 2.924 -1.145
H 3.819 -0.551 0.285
C 1.142 1.873 -1.244
H -1.942 -0.511 -2.519
H 2.046 1.828 -1.858
C 3.229 -0.096 1.088
N -1.417 -1.772 1.558
H 1.127 -2.887 0.944
C 2.838 1.348 0.695
C 2.084 -2.367 0.924
H 3.783 -2.682 1.841
O 2.896 -3.045 1.892
H -0.448 -1.493 -0.711
C -0.357 -0.527 -0.191
H -4.900 0.100 -1.991
H -0.512 1.765 -2.634
H 3.836 -0.125 1.994
H 2.863 2.002 1.564
C 1.892 -0.881 1.211
O 1.450 -1.565 3.668
C -4.360 0.748 -2.681
H 0.443 0.295 -2.579
H -4.827 2.381 -3.625
O -5.266 1.789 -3.011
H -4.118 0.153 -3.568
C -3.088 1.261 -2.032
H -2.585 1.937 -2.728

Structure: OCCCN1CC[C@@H]2CC[C@@](CO)(B(O)O)[C@H]2[C@H]1/C=N/O

23
C10H12O
C 0.195 -0.341 -0.693
H 0.633 1.978 -3.138
H 2.676 0.632 -3.525
C -0.389 0.317 3.350
H -0.078 1.360 3.242
H 3.127 -1.340 -2.094
C -1.387 0.326 1.263
H -0.460 -1.629 0.934
H -0.612 0.113 4.392
C 1.351 -1.090 -0.922
C -2.216 -0.453 0.317
H -0.937 1.366 -1.360
H -2.867 -1.197 0.749
C 0.840 1.117 -2.519
C -0.724 -0.725 0.402
H -2.586 0.039 -0.571
C 1.988 0.362 -2.737
C -0.048 0.768 -1.509
H 1.552 -1.953 -0.302
H -1.155 1.361 1.027
H 0.427 -0.328 3.016
C 2.239 -0.744 -1.934
O -1.569 0.062 2.613

Structure: CO[C@@H]1C[C@H]1c1ccccc1

19
C5H10ClNOS
N -1.125 1.501 -0.165
H 1.107 -2.646 0.996
C -1.374 0.751 -1.396
H 1.002 -2.583 2.765
Cl -1.684 3.137 -0.391
H 0.848 1.997 -0.763
H 2.310 -1.723 1.934
H -1.432 -1.132 -0.364
H -2.445 0.743 -1.589
C 0.815 0.119 0.264
C 1.265 -2.022 1.872
H 0.502 2.131 0.981
O 0.517 -0.669 -0.868
H -0.982 -1.248 -2.083
S 0.188 -0.578 1.819
H 1.903 0.129 0.329
C 0.315 1.546 0.083
H -0.858 1.209 -2.249
C -0.871 -0.662 -1.174

Structure: CS[C@@H]1CN(Cl)CCO1

25
C11H10BrNO2
Br -1.831 -1.833 -0.799
H -1.202 -3.513 0.906
C 1.057 1.265 -2.510
C -0.379 -1.649 1.645
C 0.330 0.835 1.701
C 2.018 0.656 -1.704
C -0.125 1.753 -1.948
H 0.501 -1.714 1.007
C -1.506 -2.486 1.067
N 1.470 1.488 -5.060
C 0.615 1.016 0.230
H -0.018 1.763 2.150
H 2.539 0.065 0.285
H 1.233 0.501 2.215
C 1.791 0.535 -0.340
O -2.651 -2.479 1.811
H -1.263 1.984 -0.151
C -0.340 1.625 -0.586
H 2.930 0.282 -2.146
H -0.117 -2.064 2.624
C -0.759 -0.201 1.871
C 1.283 1.388 -3.921
O -1.893 0.119 2.170
H -0.866 2.219 -2.580
H -2.817 -1.557 2.063

Structure: N#Cc1ccc(CC(=O)C[C@@H](O)Br)cc1

25
C10H12N2O
C -2.938 -0.316 -1.570
H -1.655 -1.404 -0.145
H -0.618 1.033 -1.661
H 0.267 -1.820 0.719
N 4.385 -0.208 1.786
H 5.148 0.293 1.364
C -0.569 0.198 -0.967
H 3.655 1.714 0.102
C -1.660 -0.569 -0.837
C 0.995 -1.033 0.579
H -4.417 1.276 0.993
H 4.659 -1.138 2.054
O -5.242 0.123 -1.065
C -4.081 0.227 -0.718
C 0.706 0.047 -0.263
C 3.187 -0.140 1.077
H 1.503 1.865 -1.072
C 2.912 0.939 0.237
H -2.779 0.410 -2.370
H -3.321 -1.224 -2.035
N -3.707 0.852 0.426
C 2.209 -1.127 1.237
C 1.694 1.022 -0.421
H 2.407 -1.973 1.882
H -2.740 0.953 0.667

Structure: NC(=O)C/C=C/c1ccc(N)cc1